## Molecules in contact, computed (gas phase, best geometry found, against the relaxed molecules far apart, ±0.4 kJ/mol)

| pair | binding energy (kJ/mol) | closest contact |
| --- | --- | --- |
| C[P@@H]C(F)(F)F with C=C | 8.8 | H···H 2.87 Å |
| C[C@@H](C=O)CO with Fc1ccccc1 | 10.4 | H···F 2.21 Å |
| C=CC(=C)F with c1ccoc1 | 12.3 | H···O 2.56 Å |
| C[C@@H]1C=N1 with CC(=O)O | 16.9 | N···H 2.62 Å |
| NN1C=CCC1 with CSC | 17.7 | H···H 2.44 Å |
| C/C(O)=C/Cl with CC(C)=O | 19.4 | H···O 2.67 Å |
| BCC(=O)OC with FC(F)F | 20.1 | O···H 2.31 Å |
| CC[N+](=O)[O-] with c1ccoc1 | 20.1 | H···O 2.75 Å |
| C=CN(C)CCl with OC=O | 29.2 | N···H 1.86 Å |
| CC(=O)[C@@H](C)N with C#N | 30.0 | N···H 2.09 Å |
| C=CCNC=C with NC=O | 30.6 | N···H 2.12 Å |
| NC(=O)[C@@H](O)Cl with O=c1cccc[nH]1 | 71.6 | H···O 1.76 Å |

16
C[P@@H]C(F)(F)F and C=C, binding energy 8.8 kJ/mol
C -1.1300 0.6824 0.7590
P 0.5370 -0.0704 0.9193
C 0.3257 -0.7467 2.6506
F 1.3692 -1.5162 2.9883
F -0.7781 -1.4884 2.8342
F 0.2640 0.2580 3.5399
H -1.2619 0.9784 -0.2796
H -1.9285 0.0056 1.0494
H -1.1663 1.5766 1.3780
H 0.2618 -1.3189 0.3243
C 0.6645 0.9241 -2.5780
C 0.5017 -0.3774 -2.8066
H 1.4777 1.2913 -1.9676
H -0.0084 1.6581 -2.9991
H -0.3081 -0.7461 -3.4200
H 1.1797 -1.1105 -2.3922

19
C=CC(=C)F and c1ccoc1, binding energy 12.3 kJ/mol
C 2.2751 -0.9225 1.0070
C 1.3148 -0.8418 0.0817
C 1.5473 -0.9997 -1.3417
C 0.6265 -0.9261 -2.3008
F 2.8299 -1.2417 -1.6761
H 3.3011 -1.1168 0.7323
H 2.0408 -0.7960 2.0529
H 0.2875 -0.6491 0.3584
H -0.3970 -0.7299 -2.0245
H 0.8884 -1.0586 -3.3380
C -2.3022 0.6787 0.0221
C -1.4089 1.7976 0.0725
C -0.7845 1.7232 1.2720
O -1.2202 0.6435 1.9746
C -2.1447 0.0201 1.1961
H -2.9722 0.4083 -0.7743
H -1.2508 2.5464 -0.6823
H -0.0355 2.3239 1.7523
H -2.5955 -0.8595 1.6158